**Computed reaction enthalpies from bond strengths (gas phase, 298.15 K, bond dissociation enthalpies in kJ/mol, machine-learned potential, ±2 kJ/mol)**

COC(=O)C(O)C(C)C + OO → CC(C)C(O)C(=O)OCO + O; broken C-H in COC(=O)C(O)C(C)C 418, O-O in OO 210; formed C-O in CC(C)C(O)C(=O)OCO 422, H-O in O 496; ΔH 628 - 918 = -290 kJ/mol

COC(=O)C(O)Cc1ccccc1 + F → CF + O=C(O)C(O)Cc1ccccc1; broken C-O in COC(=O)C(O)Cc1ccccc1 377, F-H in F 570; formed C-F in CF 461, O-H in O=C(O)C(O)Cc1ccccc1 465; ΔH 947 - 926 = 21 kJ/mol